Reaction enthalpies from bond strengths (calculated, isolated molecules, 298.15 K, bond dissociation enthalpies in kJ/mol, machine-learned potential, ±2 kJ/mol)

CC(=O)Nc1cc(Cl)no1 + C -> Cc1cc(Cl)no1 + CC(N)=O
Broken: C-N in CC(=O)Nc1cc(Cl)no1 494.3, C-H in C 438.0
Formed: C-C in Cc1cc(Cl)no1 473.4, N-H in CC(N)=O 466.9
ΔH = 932.3 - 940.3 = -8.0 kJ/mol